Relaxed molecules: calculated positions (nm); atoms in the order of the SMILES, hydrogens last

C=CC[C@H]1NC(=O)[C@H]1C(F)(F)F:

Double bonds: C1=C2, C6=O7

atom x y z
C1 0.0747 -0.2866 -0.0926
C2 0.0102 -0.1803 -0.1402
C3 0.0400 -0.0392 -0.0996
C4 -0.0760 0.0168 -0.0191
N5 -0.0945 -0.0451 0.1124
C6 -0.0844 0.0695 0.1854
O7 -0.0916 0.0944 0.3024
C8 -0.0628 0.1524 0.0563
C9 0.0662 0.2287 0.0481
F10 0.1710 0.1580 0.0915
F11 0.0929 0.2655 -0.0782
F12 0.0601 0.3398 0.1214
H13 0.1564 -0.2756 -0.0224
H14 0.0487 -0.3869 -0.1235
H15 -0.0710 -0.1946 -0.2108
H16 0.1314 -0.0361 -0.0405
H17 0.0546 0.0233 -0.1878
H18 -0.1672 0.0141 -0.0790
H19 -0.1149 -0.1400 0.1395
H20 -0.1441 0.2218 0.0365

CC(=O)NCC(=O)NCOc1ccccc1:

Double bonds: C2=O3, C6=O7
Aromatic bonds: C11:C12, C11:C16, C12:C13, C13:C14, C14:C15, C15:C16

atom x y z
C1 -0.2115 -0.1174 -0.4423
C2 -0.1847 -0.0954 -0.2959
O3 -0.2066 0.0121 -0.2415
N4 -0.1354 -0.2013 -0.2273
C5 -0.1091 -0.1945 -0.0848
C6 0.0261 -0.1318 -0.0528
O7 0.1185 -0.1983 -0.0090
N8 0.0322 0.0012 -0.0779
C9 0.1507 0.0798 -0.0589
O10 0.1301 0.1871 0.0303
C11 0.1164 0.1594 0.1638
C12 0.0836 0.2690 0.2436
C13 0.0697 0.2530 0.3805
C14 0.0878 0.1278 0.4390
C15 0.1201 0.0195 0.3587
C16 0.1347 0.0338 0.2207
H17 -0.1519 -0.0467 -0.4995
H18 -0.3163 -0.0959 -0.4616
H19 -0.1890 -0.2186 -0.4751
H20 -0.1123 -0.2853 -0.2770
H21 -0.1888 -0.1362 -0.0385
H22 -0.1087 -0.2951 -0.0442
H23 -0.0497 0.0439 -0.1196
H24 0.1790 0.1283 -0.1520
H25 0.2302 0.0132 -0.0260
H26 0.0698 0.3651 0.1963
H27 0.0445 0.3384 0.4417
H28 0.0769 0.1153 0.5457
H29 0.1344 -0.0782 0.4026
H30 0.1592 -0.0527 0.1608

CSC[C@H](C=O)[C@H]1CO1:

Double bond: C5=O6

atom x y z
C1 0.1168 0.1527 -0.1804
S2 0.1266 -0.0274 -0.1836
C3 0.1342 -0.0631 -0.0063
C4 -0.0017 -0.0901 0.0587
C5 -0.0641 -0.2154 0.0015
O6 -0.1817 -0.2275 -0.0220
C7 -0.0963 0.0259 0.0479
C8 -0.1706 0.0759 0.1628
O9 -0.0541 0.1449 0.1154
H10 0.2070 0.1944 -0.1359
H11 0.0296 0.1876 -0.1258
H12 0.1101 0.1848 -0.2841
H13 0.1979 -0.1509 0.0048
H14 0.1835 0.0201 0.0439
H15 0.0170 -0.1108 0.1648
H16 0.0061 -0.2988 -0.0170
H17 -0.1379 0.0426 -0.0508
H18 -0.2640 0.1282 0.1473
H19 -0.1584 0.0272 0.2588

O[C@H]1N[C@H]1c1cccs1:

Aromatic bonds: C5:C6, C5:S9, C6:C7, C7:C8, C8:S9

atom x y z
O1 0.0544 0.2331 0.0439
C2 0.1573 0.1501 0.0062
N3 0.1908 0.0392 0.0935
C4 0.1349 0.0107 -0.0405
C5 -0.0017 -0.0453 -0.0397
C6 -0.0796 -0.0759 0.0687
C7 -0.2092 -0.1217 0.0318
C8 -0.2272 -0.1245 -0.1034
S9 -0.0873 -0.0710 -0.1867
H10 -0.0197 0.1779 0.0714
H11 0.2374 0.2074 -0.0382
H12 0.2905 0.0218 0.0958
H13 0.2017 -0.0273 -0.1168
H14 -0.0428 -0.0674 0.1697
H15 -0.2851 -0.1516 0.1025
H16 -0.3144 -0.1552 -0.1585

CC#C[C@H]1CCC=C1C1CC1:

Double bond: C7=C8
Triple bond: C2#C3

atom x y z
C1 -0.1767 0.1487 -0.3393
C2 -0.1165 0.1315 -0.2073
C3 -0.0664 0.1182 -0.0983
C4 -0.0072 0.1003 0.0341
C5 -0.0993 0.1440 0.1499
C6 -0.0608 0.0526 0.2671
C7 -0.0055 -0.0687 0.1974
C8 0.0242 -0.0445 0.0694
C9 0.0880 -0.1337 -0.0290
C10 0.2389 -0.1432 -0.0323
C11 0.1564 -0.2600 0.0141
H12 -0.1708 0.0564 -0.3966
H13 -0.1253 0.2266 -0.3954
H14 -0.2815 0.1765 -0.3308
H15 0.0867 0.1569 0.0371
H16 -0.0905 0.2502 0.1721
H17 -0.2023 0.1238 0.1206
H18 0.0156 0.0987 0.3305
H19 -0.1458 0.0298 0.3315
H20 0.0118 -0.1629 0.2475
H21 0.0400 -0.1353 -0.1258
H22 0.2929 -0.0878 0.0431
H23 0.2872 -0.1497 -0.1286
H24 0.1578 -0.2829 0.1195
H25 0.1489 -0.3457 -0.0509

Nc1ccc(C[C@H](C=O)C(F)F)cc1:

Double bond: C8=O9
Aromatic bonds: C2:C3, C2:C14, C3:C4, C4:C5, C5:C13, C13:C14

atom x y z
N1 -0.3313 -0.2616 0.0447
C2 -0.2157 -0.1840 0.0541
C3 -0.2212 -0.0532 0.1025
C4 -0.1068 0.0255 0.1059
C5 0.0160 -0.0230 0.0616
C6 0.1391 0.0637 0.0617
C7 0.1751 0.1150 -0.0778
C8 0.3056 0.1923 -0.0783
O9 0.3839 0.1900 0.0134
C10 0.0648 0.1990 -0.1381
F11 0.0516 0.3150 -0.0679
F12 0.0967 0.2336 -0.2658
C13 0.0206 -0.1538 0.0134
C14 -0.0929 -0.2334 0.0093
H15 -0.3147 -0.3608 0.0464
H16 -0.4038 -0.2358 0.1096
H17 -0.3154 -0.0131 0.1375
H18 -0.1133 0.1265 0.1443
H19 0.2250 0.0088 0.1000
H20 0.1251 0.1492 0.1278
H21 0.1885 0.0304 -0.1462
H22 0.3270 0.2504 -0.1694
H23 -0.0319 0.1491 -0.1392
H24 0.1147 -0.1950 -0.0210
H25 -0.0868 -0.3346 -0.0285